Tautomers, computed (isolated molecules, 298.15 K, ±0.4 kcal/mol):

{"tautomer_a": "N#CCC[N+](=O)[O-]", "tautomer_b": "N#CCC=[N+]([O-])O", "delta_h_a_to_b_kcal_per_mol": 11.7, "delta_g_a_to_b_kcal_per_mol": 11.6}
{"tautomer_a": "O=CCC(=O)C(F)F", "tautomer_b": "O=CCC(O)=C(F)F", "delta_h_a_to_b_kcal_per_mol": 13.1, "delta_g_a_to_b_kcal_per_mol": 13.5}
{"tautomer_a": "O=CCC(=O)C(F)F", "tautomer_b": "O=CC=C(O)C(F)F", "delta_h_a_to_b_kcal_per_mol": -4.4, "delta_g_a_to_b_kcal_per_mol": -3.3}
{"tautomer_a": "O=CCC(=O)C(F)F", "tautomer_b": "OC=CC(O)=C(F)F", "delta_h_a_to_b_kcal_per_mol": 16.2, "delta_g_a_to_b_kcal_per_mol": 16.7}
{"tautomer_a": "O=CCC(=O)C(F)F", "tautomer_b": "O=C(C=CO)C(F)F", "delta_h_a_to_b_kcal_per_mol": -5.1, "delta_g_a_to_b_kcal_per_mol": -4.2}